Calculated vibrations (gas phase, harmonic)

NN[C@]1(/C=C\[C@H]2CC[C@H]3CCCC[C@H]32)CCCCO1, C16H28N2O:

Vibrational wavenumbers, cm⁻¹: 22, 38, 53, 61, 110, 116, 126, 154, 184, 189, 221, 237, 284, 298, 307, 337, 353, 368, 388, 405, 423, 453, 467, 492, 542, 566, 592, 609, 614, 646, 706, 739, 750, 787, 814, 823, 839, 852, 859, 870, 888, 906, 914, 931, 940, 953, 961, 989, 994, 1002, 1006, 1034, 1040, 1044, 1058, 1064, 1078, 1086, 1110, 1120, 1124, 1130, 1142, 1164, 1190, 1203, 1214, 1222, 1237, 1243, 1250, 1267, 1276, 1282, 1289, 1300, 1307, 1313, 1318, 1325, 1329, 1349, 1354, 1363, 1364, 1373, 1376, 1377, 1388, 1388, 1402, 1408, 1409, 1444, 1480, 1487, 1491, 1493, 1496, 1497, 1501, 1506, 1506, 1519, 1527, 1656, 1696, 3009, 3012, 3012, 3015, 3021, 3025, 3029, 3036, 3043, 3046, 3056, 3061, 3061, 3069, 3072, 3076, 3077, 3081, 3090, 3094, 3098, 3108, 3125, 3129, 3169, 3453, 3478, 3597
Zero-point energy: 270.1 kcal/mol
Entropy at 298.15 K (vibrations below 60 cm^-1 counted as 60): 566.1 J/(mol K)
Rotational constants (GHz): 0.737, 0.198, 0.181

NN[C@]1(/C=N/O)CC[C@H](S)C1, C6H13N3OS:

Vibrational wavenumbers, cm⁻¹: 37, 42, 99, 132, 168, 200, 226, 240, 272, 312, 327, 372, 401, 412, 420, 476, 534, 558, 661, 760, 799, 831, 853, 899, 939, 946, 959, 968, 974, 1010, 1032, 1063, 1091, 1128, 1176, 1206, 1226, 1256, 1273, 1287, 1300, 1310, 1320, 1329, 1340, 1366, 1437, 1487, 1493, 1504, 1514, 1685, 1691, 2691, 3046, 3056, 3061, 3072, 3090, 3105, 3116, 3137, 3436, 3510, 3567, 3841
Zero-point energy: 125.9 kcal/mol
Entropy at 298.15 K (vibrations below 60 cm^-1 counted as 60): 454.6 J/(mol K)
Rotational constants (GHz): 1.399, 0.582, 0.484

NN[C@]1(/C=N\O)CC[C@@H](S)C1, C6H13N3OS:

Vibrational wavenumbers, cm⁻¹: 17, 60, 110, 119, 181, 199, 219, 237, 288, 324, 332, 375, 393, 425, 473, 507, 576, 627, 706, 774, 823, 842, 857, 874, 888, 900, 933, 948, 997, 1008, 1022, 1063, 1091, 1147, 1154, 1177, 1219, 1240, 1280, 1294, 1314, 1316, 1337, 1341, 1350, 1367, 1376, 1483, 1488, 1504, 1527, 1672, 1701, 2701, 3033, 3060, 3072, 3106, 3113, 3126, 3132, 3167, 3452, 3508, 3581, 3845
Zero-point energy: 126.3 kcal/mol
Entropy at 298.15 K (vibrations below 60 cm^-1 counted as 60): 450.2 J/(mol K)
Rotational constants (GHz): 1.980, 0.533, 0.505

NN[C@]1(/C=N/c2ccnnc2)NCOC[C@@H]1N, C9H15N7O:

Vibrational wavenumbers, cm⁻¹: 23, 48, 63, 100, 112, 152, 166, 207, 227, 241, 249, 284, 317, 332, 362, 383, 389, 400, 448, 494, 519, 544, 567, 598, 632, 672, 699, 760, 773, 819, 862, 884, 904, 946, 951, 958, 967, 984, 991, 1007, 1012, 1036, 1066, 1073, 1090, 1113, 1126, 1128, 1178, 1182, 1195, 1210, 1240, 1261, 1265, 1289, 1308, 1329, 1343, 1362, 1373, 1398, 1410, 1423, 1425, 1476, 1480, 1497, 1510, 1520, 1596, 1616, 1646, 1651, 1699, 3004, 3027, 3056, 3070, 3098, 3143, 3187, 3192, 3201, 3445, 3495, 3500, 3513, 3533, 3589
Zero-point energy: 166.7 kcal/mol
Entropy at 298.15 K (vibrations below 60 cm^-1 counted as 60): 517.8 J/(mol K)
Rotational constants (GHz): 1.063, 0.237, 0.221

NN[C@]1(/C=N\c2ccnnc2)NCOC[C@H]1N, C9H15N7O:

Vibrational wavenumbers, cm⁻¹: 14, 62, 68, 106, 124, 148, 164, 205, 219, 256, 280, 290, 313, 354, 376, 385, 413, 432, 468, 492, 503, 558, 581, 603, 650, 674, 701, 757, 770, 802, 822, 867, 881, 888, 915, 940, 950, 968, 987, 995, 1015, 1024, 1064, 1070, 1087, 1109, 1129, 1130, 1152, 1181, 1189, 1214, 1237, 1246, 1256, 1296, 1307, 1314, 1334, 1360, 1382, 1402, 1410, 1423, 1432, 1480, 1488, 1507, 1516, 1530, 1581, 1610, 1644, 1679, 1728, 2992, 3004, 3018, 3101, 3133, 3162, 3175, 3190, 3216, 3482, 3492, 3502, 3525, 3585, 3589
Zero-point energy: 166.8 kcal/mol
Entropy at 298.15 K (vibrations below 60 cm^-1 counted as 60): 511.6 J/(mol K)
Rotational constants (GHz): 0.906, 0.326, 0.298

NN[C@]1(/C=N\c2ccnnc2)NCOC[C@@H]1N, C9H15N7O:

Vibrational wavenumbers, cm⁻¹: 20, 58, 68, 110, 116, 137, 175, 207, 221, 267, 279, 316, 332, 368, 382, 399, 410, 425, 448, 498, 521, 559, 586, 623, 660, 674, 752, 763, 793, 814, 827, 851, 882, 896, 915, 917, 933, 941, 966, 985, 997, 1005, 1032, 1064, 1074, 1106, 1112, 1151, 1176, 1180, 1189, 1195, 1230, 1239, 1264, 1304, 1313, 1328, 1340, 1376, 1389, 1390, 1398, 1414, 1433, 1474, 1485, 1501, 1507, 1513, 1586, 1609, 1675, 1689, 1718, 3004, 3008, 3014, 3100, 3124, 3145, 3188, 3193, 3204, 3444, 3491, 3502, 3531, 3571, 3573
Zero-point energy: 166.8 kcal/mol
Entropy at 298.15 K (vibrations below 60 cm^-1 counted as 60): 509.9 J/(mol K)
Rotational constants (GHz): 0.923, 0.338, 0.291